**Geometry of CSC#C[C@H]1OCN(C(N)=O)[C@]1(Br)/C=N\c1cncnn1, C11H11BrN6O2S, computed (gas phase, Å, at the energy minimum)**

32
C11H11BrN6O2S
C -4.0936 1.9211 4.0192
S -3.9541 0.1481 3.6864
C -2.5221 0.1268 2.8133
C -1.4917 0.0433 2.1819
C -0.2978 0.0012 1.3694
O 0.8326 -0.4760 2.0745
C 1.8067 -0.6812 1.0819
N 1.0255 -1.1659 -0.0645
C 1.6740 -1.8253 -1.0882
N 0.8605 -2.4478 -2.0024
O 2.8855 -1.7860 -1.1711
C -0.3454 -0.9382 0.1269
Br -1.3170 -2.6442 0.5891
C -1.1587 -0.3338 -1.0030
N -0.7663 0.3916 -1.9669
C 0.5582 0.8027 -2.1328
C 1.2124 0.5448 -3.3500
N 2.4396 0.9709 -3.5480
C 2.9683 1.6642 -2.5247
N 2.3722 1.9734 -1.3852
N 1.1266 1.5304 -1.1833
H -4.1435 2.4746 3.0869
H -5.0200 2.0490 4.5737
H -3.2548 2.2560 4.6211
H -0.0844 0.9981 0.9623
H 2.3144 0.2486 0.8151
H 2.5160 -1.4304 1.4171
H 1.3802 -3.0355 -2.6326
H 0.0014 -2.8488 -1.6568
H -2.2219 -0.5420 -0.9375
H 0.7165 -0.0113 -4.1341
H 3.9808 2.0217 -2.6378

Rotational constants (GHz): 0.408, 0.157, 0.135